**Calculated vibrations of Cc1onnc1OC(F)(F)F, C4H3F3N2O2 (isolated molecules, harmonic)**

Harmonic vibrations (cm^-1): 36, 66, 107, 127, 222, 236, 350, 368, 406, 498, 555, 630, 650, 654, 677, 683, 730, 820, 930, 988, 1023, 1072, 1194, 1224, 1258, 1284, 1322, 1392, 1435, 1452, 1487, 1495, 1692, 3062, 3137, 3160
Zero-point energy: 217.8 kJ/mol
Entropy at 298.15 K (vibrations below 60 cm^-1 counted as 60): 407.3 J/(mol K)
Rotational constants (GHz): 2.156, 0.833, 0.685